Proton affinities (computed, gas phase, 298.15 K, machine-learned potential, ±2 kJ/mol):

COc1ccccc1-c1ccccc1:

| ion formed | atom | proton affinity (kJ/mol) |
| --- | --- | --- |
| C[OH+]c1ccccc1-c1ccccc1 | O | 825.2 |

COc1ccccc1Br:

| ion formed | atom | proton affinity (kJ/mol) |
| --- | --- | --- |
| C[OH+]c1ccccc1Br | O | 791.3 |

COc1ccccc1C:

| ion formed | atom | proton affinity (kJ/mol) |
| --- | --- | --- |
| C[OH+]c1ccccc1C | O | 791.1 |

COc1ccccc1C#N:

| ion formed | atom | proton affinity (kJ/mol) |
| --- | --- | --- |
| COc1ccccc1C#[NH+] | N | 839.9 |
| C[OH+]c1ccccc1C#N | O | 758.2 |

COc1ccccc1C(C)C:

| ion formed | atom | proton affinity (kJ/mol) |
| --- | --- | --- |
| C[OH+]c1ccccc1C(C)C | O | 798.2 |

COc1ccccc1C(F)(F)F:

| ion formed | atom | proton affinity (kJ/mol) |
| --- | --- | --- |
| C[OH+]c1ccccc1C(F)(F)F | O | 775.6 |

COc1ccccc1C(N)=O:

| ion formed | atom | proton affinity (kJ/mol) |
| --- | --- | --- |
| COc1ccccc1C(N)=[OH+] | O | 931.1 |

COc1ccccc1C1CC1:

| ion formed | atom | proton affinity (kJ/mol) |
| --- | --- | --- |
| C[OH+]c1ccccc1C1CC1 | O | 821.6 |

COc1ccccc1C=O:

| ion formed | atom | proton affinity (kJ/mol) |
| --- | --- | --- |
| COc1ccccc1C=[OH+] | O | 892.1 |

COc1ccccc1CO:

| ion formed | atom | proton affinity (kJ/mol) |
| --- | --- | --- |
| C[OH+]c1ccccc1CO | O | 850.1 |
| COc1ccccc1C[OH2+] | O | 849.0 |

COc1ccccc1Cc1ccccc1:

| ion formed | atom | proton affinity (kJ/mol) |
| --- | --- | --- |
| C[OH+]c1ccccc1Cc1ccccc1 | O | 839.6 |

COc1ccccc1Cl:

| ion formed | atom | proton affinity (kJ/mol) |
| --- | --- | --- |
| C[OH+]c1ccccc1Cl | O | 787.3 |